# Conformers, calculated (gas phase, atoms numbered as in the SMILES, hydrogens last, ±0.1 kcal/mol)

## N#Cc1ccc([C@@H]2C=C2C(=O)O)cc1

conformer,shape,ΔE (kcal/mol)
1,C5-C6-C7-C8 36°; C8-C9-C10-O11 -172°; C9-C10-O12-H19 180°,0.00
2,C5-C6-C7-C8 123°; C8-C9-C10-O11 6°; C9-C10-O12-H19 180°,2.23
3,C5-C6-C7-C8 31°; C8-C9-C10-O11 17°; C9-C10-O12-H19 0°,3.19
4,C5-C6-C7-C8 46°; C8-C9-C10-O11 -157°; C9-C10-O12-H19 2°,4.00

## COCP(COC)c1cc(C(F)(F)F)nc(C#N)n1

conformer,shape,ΔE (kcal/mol)
1,C1-O2-C3-P4 173°; O2-C3-P4-C5 45°; C3-P4-C5-O6 -179°; P4-C5-O6-C7 -77°; C3-P4-C8-C9 134°,0.00
2,C1-O2-C3-P4 172°; O2-C3-P4-C5 45°; C3-P4-C5-O6 179°; P4-C5-O6-C7 -179°; C3-P4-C8-C9 135°,0.06
3,C1-O2-C3-P4 -176°; O2-C3-P4-C5 54°; C3-P4-C5-O6 67°; P4-C5-O6-C7 179°; C3-P4-C8-C9 -40°,1.22

## CN[C@@]1(NC(=O)Nc2cc[nH]c2)CC[C@@H]2SC[C@@H](NO)C[C@@]21C

conformer,shape,ΔE (kcal/mol)
1,C1-N2-C3-N4 53°; N2-C3-N4-C5 61°; C3-N4-C5-O6 -19°; N4-C5-N7-C8 174°; C5-N7-C8-C9 14°; hydrogen bond N2-H···O6 2.21 Å,0.00
2,C1-N2-C3-N4 -58°; N2-C3-N4-C5 -40°; C3-N4-C5-O6 -14°; N4-C5-N7-C8 176°; C5-N7-C8-C9 -179°; hydrogen bond N2-H···O6 2.18 Å,0.94
3,C1-N2-C3-N4 62°; N2-C3-N4-C5 67°; C3-N4-C5-O6 148°; N4-C5-N7-C8 178°; C5-N7-C8-C9 -175°; hydrogen bond N7-H···N2 1.98 Å,1.02
4,C1-N2-C3-N4 54°; N2-C3-N4-C5 60°; C3-N4-C5-O6 -17°; N4-C5-N7-C8 173°; C5-N7-C8-C9 12°; hydrogen bond N2-H···O6 2.21 Å,1.72
5,C1-N2-C3-N4 -61°; N2-C3-N4-C5 -44°; C3-N4-C5-O6 16°; N4-C5-N7-C8 -177°; C5-N7-C8-C9 20°; hydrogen bond N2-H···O6 2.10 Å,2.70

## CN[C@@]1(NC(=O)Nc2cc[nH]c2)CC[C@@H]2SC[C@@H](NO)C[C@]21C

conformer,shape,ΔE (kcal/mol)
1,C1-N2-C3-N4 -56°; N2-C3-N4-C5 -50°; C3-N4-C5-O6 3°; N4-C5-N7-C8 11°; C5-N7-C8-C9 67°; C14 on C15 equatorial; N19 on C18 equatorial; C23 on C22 axial; C3 on C22 equatorial; hydrogen bond N2-H···O6 2.19 Å,0.00
2,C1-N2-C3-N4 -59°; N2-C3-N4-C5 -65°; C3-N4-C5-O6 -147°; N4-C5-N7-C8 -171°; C5-N7-C8-C9 -11°; C14 on C15 equatorial; N19 on C18 equatorial; C23 on C22 axial; C3 on C22 equatorial; hydrogen bond N7-H···N2 1.96 Å,2.83
3,C1-N2-C3-N4 -53°; N2-C3-N4-C5 -54°; C3-N4-C5-O6 11°; N4-C5-N7-C8 -174°; C5-N7-C8-C9 -16°; C14 on C15 equatorial; N19 on C18 equatorial; C23 on C22 axial; C3 on C22 equatorial; hydrogen bond N2-H···O6 2.21 Å,4.06
4,C1-N2-C3-N4 32°; N2-C3-N4-C5 66°; C3-N4-C5-O6 -9°; N4-C5-N7-C8 176°; C5-N7-C8-C9 -178°; C14 on C15 equatorial; N19 on C18 equatorial; C23 on C22 axial; C3 on C22 equatorial,4.38
5,C1-N2-C3-N4 44°; N2-C3-N4-C5 71°; C3-N4-C5-O6 153°; N4-C5-N7-C8 179°; C5-N7-C8-C9 -177°; C14 on C15 equatorial; N19 on C18 equatorial; C23 on C22 axial; C3 on C22 equatorial; hydrogen bond N7-H···N2 2.03 Å,4.46

## O=C(CC(F)F)O/N=C/c1ccccc1

conformer,shape,ΔE (kcal/mol)
1,O1-C2-C3-C4 -38°; C2-C3-C4-F5 173°; O1-C2-O7-N8 -2°; C2-O7-N8-C9 176°; N8-C9-C10-C11 1°,0.00
2,O1-C2-C3-C4 9°; C2-C3-C4-F5 -169°; O1-C2-O7-N8 178°; C2-O7-N8-C9 178°; N8-C9-C10-C11 -1°,0.22
3,O1-C2-C3-C4 -109°; C2-C3-C4-F5 175°; O1-C2-O7-N8 -177°; C2-O7-N8-C9 -179°; N8-C9-C10-C11 4°,1.25

## O=C(CC(F)F)O/N=C\c1ccccc1

conformer,shape,ΔE (kcal/mol)
1,O1-C2-C3-C4 -10°; C2-C3-C4-F5 170°; O1-C2-O7-N8 -176°; C2-O7-N8-C9 -178°; N8-C9-C10-C11 0°,0.00
2,O1-C2-C3-C4 108°; C2-C3-C4-F5 -174°; O1-C2-O7-N8 178°; C2-O7-N8-C9 -178°; N8-C9-C10-C11 179°,0.95
3,O1-C2-C3-C4 -33°; C2-C3-C4-F5 -72°; O1-C2-O7-N8 -6°; C2-O7-N8-C9 166°; N8-C9-C10-C11 -166°,1.08
4,O1-C2-C3-C4 67°; C2-C3-C4-F5 66°; O1-C2-O7-N8 6°; C2-O7-N8-C9 -165°; N8-C9-C10-C11 27°,1.09